## Acidities (calculated, gas phase, 298.15 K, ±0.5 kcal/mol)

### COC(C)=NCS(C)=O

ion formed: atom | deprotonation enthalpy (kcal/mol)
- COC(C)=N[CH-]S(C)=O: C | 369.5
- [CH2-]S(=O)CN=C(C)OC: C | 375.1

### COC(C)=NC[N+](=O)[O-]

- COC(C)=N[CH-][N+](=O)[O-]: C | 350.1

### COC(CN)=NCF

- COC(C[NH-])=NCF: N | 383.3

### C[Si](C)(C)C(O)CF

- C[Si](C)(C)C([O-])CF: O | 366.7

### C#CCC=CCC(C)=O

- C#CCC=C[CH-]C(C)=O: C | 350.8
- C#CCC=CCC([CH2-])=O: C | 363.3
- [C-]#CCC=CCC(C)=O: C | 372.7